# Calculated conformers of C#CCSSCCF (gas phase, atoms numbered as in the SMILES, hydrogens last, from a machine-learned potential, ±0.1 kcal/mol)

| conformer | shape | energy above the lowest (kcal/mol) |
| --- | --- | --- |
| 1 | C2-C3-S4-S5 -70°; C3-S4-S5-C6 91°; S4-S5-C6-C7 73°; S5-C6-C7-F8 -180° | 0.00 |
| 2 | C2-C3-S4-S5 71°; C3-S4-S5-C6 -89°; S4-S5-C6-C7 -67°; S5-C6-C7-F8 -66° | 0.54 |
| 3 | C2-C3-S4-S5 -180°; C3-S4-S5-C6 -87°; S4-S5-C6-C7 -71°; S5-C6-C7-F8 179° | 0.81 |
| 4 | C2-C3-S4-S5 -178°; C3-S4-S5-C6 94°; S4-S5-C6-C7 -55°; S5-C6-C7-F8 -59° | 0.88 |
| 5 | C2-C3-S4-S5 -69°; C3-S4-S5-C6 -95°; S4-S5-C6-C7 53°; S5-C6-C7-F8 59° | 1.44 |